Reaction enthalpies from bond strengths, computed (gas phase, 298.15 K, bond dissociation enthalpies in kJ/mol, ±2 kJ/mol)

C1CCCOCCC1 + Cl → ClC1CCCCCCO1 + [H][H]
Broken: C-H in C1CCCOCCC1 389, Cl-H in Cl 431
Formed: C-Cl in ClC1CCCCCCO1 354, H-H in [H][H] 435
ΔH = 820 - 789 = 31 kJ/mol

CC(=CCC#N)C(C)C + N → CC(N)=CCC#N + CCC
Broken: C-C in CC(=CCC#N)C(C)C 399, N-H in N 449
Formed: C-N in CC(N)=CCC#N 429, C-H in CCC 412
ΔH = 848 - 841 = 7 kJ/mol

NCC(O)CC(=O)O + O → O=C(O)CC(O)O + CN
Broken: C-C in NCC(O)CC(=O)O 339, O-H in O 496
Formed: C-O in O=C(O)CC(O)O 415, C-H in CN 388
ΔH = 835 - 803 = 32 kJ/mol

C=C(C)COC(C)=O + [H][H] → C=C(C)CO + CC=O
Broken: O-C in C=C(C)COC(C)=O 417, H-H in [H][H] 435
Formed: O-H in C=C(C)CO 440, C-H in CC=O 373
ΔH = 852 - 813 = 39 kJ/mol